Bond dissociation enthalpies of CC(=O)NC(Cl)CO (calculated, gas phase, 298.15 K, machine-learned potential, ±0.5 kcal/mol):

bond,radicals formed,bond dissociation enthalpy (kcal/mol)
C-Cl,CC(=O)N[CH]CO + chlorine atom ([Cl]),80.5
C-C,CC(=O)N[CH]Cl + [CH2]O,85.8
C-C,methyl radical ([CH3]) + O=[C]NC(Cl)CO,89.9
C-H,CC(=O)N[C](Cl)CO + hydrogen atom ([H]),95.6
C-H,CC(=O)NC(Cl)[CH]O + hydrogen atom ([H]),96.9
C-O,[CH2]C(Cl)NC(C)=O + hydroxyl radical ([OH]),97.0
C-N,acetyl radical (C[C]=O) + [NH]C(Cl)CO,97.1
C-N,CC([NH])=O + OC[CH]Cl,97.8
C-H,[CH2]C(=O)NC(Cl)CO + hydrogen atom ([H]),100.7
O-H,CC(=O)NC(Cl)C[O] + hydrogen atom ([H]),108.2
N-H,CC(=O)[N]C(Cl)CO + hydrogen atom ([H]),111.6